**Calculated geometry (gas phase, Å, at the energy minimum)**

COC(=O)C[C@H](Oc1ccccc1)C(=O)O, C11H12O5

28
COC(=O)C[C@H](Oc1ccccc1)C(=O)O C11H12O5
C 2.3361 -0.9507 -0.4928
O -1.8568 1.2090 1.3059
C 3.2509 -2.0038 -0.4552
H -4.3950 0.8190 0.9213
H 1.1341 -4.5758 0.1265
O -3.1920 1.9771 -0.3121
H -4.1141 2.4776 1.4815
H 4.3002 -1.7873 -0.5961
H 3.5500 -4.1126 -0.2062
H -0.5017 -2.7114 0.0653
H 2.6949 0.0548 -0.6531
C 0.5538 -2.5320 -0.0801
C 0.3651 1.0604 -0.5621
H -0.0989 0.9917 1.7888
C 0.9871 -1.2268 -0.3053
O 0.7952 1.3810 1.8213
H -1.3167 1.5024 -1.8154
C 2.8320 -3.3064 -0.2355
O 2.1145 2.3990 0.3533
H -0.7149 2.8871 -0.9237
H 1.0073 1.1339 -1.4408
C 1.4753 -3.5650 -0.0469
C -0.9224 1.8180 -0.8514
C -2.0073 1.6191 0.1779
O -0.0072 -0.2797 -0.3229
C 1.1783 1.6817 0.5857
H -5.1608 2.1859 0.0627
C -4.2869 1.8536 0.6093

Rotational constants (GHz): 0.963, 0.313, 0.264

C#CC/C=C\N(C)CCc1ccccc1, C14H17N

32
C#CC/C=C\N(C)CCc1ccccc1 C14H17N
H 3.1230 -1.6235 1.6769
H 1.1408 -0.3294 2.3760
H 1.4585 2.0684 -1.1488
C 1.1671 0.9652 0.6677
C 2.9418 0.5364 -0.9243
C -0.4477 -0.3396 -2.7395
C 2.7636 -0.8132 1.0581
C -2.1733 -0.2787 2.2772
H -1.2168 0.9974 -0.6415
H 0.2217 -0.9558 -0.8519
C -1.3371 1.0539 0.4386
C -2.2629 -1.1599 0.0748
H -0.0386 2.7278 0.6843
C 1.8292 1.2672 -0.5221
H -3.1762 0.1717 2.2817
C 3.4106 -0.5085 -0.1355
C -0.0883 1.6986 1.0449
H 4.2750 -1.0783 -0.4459
C -0.4300 -1.3177 -1.6487
H -3.2420 -1.4952 0.4082
H 3.4376 0.7798 -1.8533
H 0.0091 -2.2436 -2.0251
C 1.6500 -0.0807 1.4542
C -0.4851 0.4715 -3.6316
H -1.5439 0.2884 2.9596
N -1.5847 -0.2925 0.9507
C -1.7987 -1.6073 -1.0974
H -2.2074 1.6977 0.6354
H -2.4526 -2.2332 -1.6886
H -0.1817 1.7491 2.1306
H -2.2445 -1.2956 2.6566
H -0.5165 1.1796 -4.4216

Rotational constants (GHz): 0.720, 0.545, 0.405

FC(F)(F)Nc1onc2c1C[C@H]1CCC[C@H]21, C10H11F3N2O

27
FC(F)(F)Nc1onc2c1C[C@H]1CCC[C@H]21 C10H11F3N2O
C 2.5307 2.2197 -2.1184
C -2.5218 -0.9186 -0.0939
C -0.2245 0.1731 -1.1201
H -1.3530 -0.4564 2.7531
H -3.3418 -0.2848 -0.4254
C -0.4035 -1.1306 0.9480
C 1.0488 0.2488 -0.3130
H -0.4822 1.1006 -1.6260
H -3.4990 -0.8672 1.8749
H -3.0788 -2.4793 1.3431
H -1.3546 0.7242 0.5955
H 3.8218 2.0574 -0.5629
N 3.1075 1.5331 -1.0431
F 3.4727 2.9260 -2.7331
H -0.1693 -0.6214 -1.8687
F 1.5571 3.0760 -1.7652
H -2.4374 -1.7505 -0.7954
C -2.7356 -1.4465 1.3591
C 2.2927 0.7674 -0.2224
H -1.1498 -2.2046 2.7082
C 0.9275 -0.4581 0.9205
O 2.8775 0.4194 0.9404
N 1.9717 -0.3882 1.6894
C -1.3672 -1.3295 2.1009
C -1.1934 -0.1952 0.0189
F 1.9850 1.3715 -2.9858
H -0.2808 -2.0864 0.4213

Rotational constants (GHz): 1.174, 0.309, 0.260

FC(F)(F)Nc1onc2c1C[C@H]1CCC[C@@H]21, C10H11F3N2O

27
FC(F)(F)Nc1onc2c1C[C@H]1CCC[C@@H]21 C10H11F3N2O
H -0.4883 2.0094 0.5671
C 2.4597 -0.9481 0.5484
C -0.8970 0.0474 -0.2384
H 0.0874 0.6847 1.5629
C -0.0555 1.0103 0.5311
F -3.4754 1.8320 0.5190
H 3.4186 0.9485 0.2285
N -0.8639 -1.4161 -1.9931
C -2.1167 -0.5277 -0.3490
H 1.9059 -2.1800 -1.1960
C -3.5534 0.6575 1.1651
H 1.4730 1.9905 -0.6754
C -0.1789 -0.5568 -1.2932
H 1.4669 0.3032 -2.3519
F -2.6746 0.7215 2.1623
C 2.2562 -1.1802 -0.9478
N -3.3099 -0.4593 0.3552
C 2.4798 0.5759 0.6440
H 3.1985 -1.0134 -1.4715
C 1.3055 1.0066 -0.2418
H 1.6099 -1.3468 1.1089
C 1.2393 -0.0961 -1.3653
H 2.3917 0.9566 1.6609
O -2.1433 -1.3976 -1.3742
H -4.1197 -0.7673 -0.1604
H 3.3622 -1.4178 0.9349
F -4.7780 0.5630 1.6698

Rotational constants (GHz): 1.098, 0.337, 0.287

C=CO[C@H](/C=C/C(N)=O)CCl, C7H10ClNO2

21
C=CO[C@H](/C=C/C(N)=O)CCl C7H10ClNO2
C 1.1219 2.2531 0.7867
C -0.3832 -0.2127 -0.8013
H -4.2264 -0.7842 1.3730
C 1.7140 1.1094 1.1271
H 1.3996 0.8158 -1.3655
C -2.5894 -0.5405 0.1860
O 1.6893 -0.0770 0.4644
H -0.8995 -0.1512 -1.7534
N -3.2251 -0.7273 1.3730
O -3.1859 -0.4907 -0.8735
H 1.1872 -1.4459 -2.4970
H 1.2636 3.1088 1.4265
H 2.3070 1.0146 2.0251
H -2.7317 -0.7098 2.2436
H 1.5835 -2.1806 -0.9281
H -0.6401 -0.4732 1.2687
C 1.6904 -1.2944 -1.5470
H 0.5013 2.3681 -0.0877
C 1.1106 -0.0919 -0.8261
C -1.1094 -0.4136 0.2950
Cl 3.4222 -1.0769 -1.8894

Rotational constants (GHz): 1.487, 0.460, 0.382

CN(C)[C@H]1C[C@H](S(C)(=O)=O)CCC1=O, C9H17NO3S

31
CN(C)[C@H]1C[C@H](S(C)(=O)=O)CCC1=O C9H17NO3S
H -1.5205 1.0012 -3.2831
H -2.6607 -1.4225 1.7620
H -0.3643 0.8072 3.2960
N -0.8294 -0.4446 1.6714
C 1.3626 0.6121 1.5315
H 1.7956 -1.1587 -0.3797
H 0.2480 -1.9830 -0.3913
C 0.9475 1.3822 -0.8113
S 0.2472 -0.4659 -2.7319
H -0.5521 -0.8966 3.7350
C -0.9321 -0.0973 3.0828
C -0.5162 0.8295 -3.6610
H 1.5756 2.6208 0.8675
C 0.5694 -0.6720 1.3149
H 1.9778 1.2311 -1.1384
O -0.5930 -1.6257 -2.8392
H -1.7135 -1.8118 0.3319
C 0.9220 1.7737 0.6730
O 1.6251 -0.5417 -3.1272
C 0.1727 0.0878 -1.0372
C 0.7320 -1.0359 -0.1642
H -1.2722 -2.5167 1.9014
H 0.5311 2.1981 -1.4019
H -1.9750 0.0879 3.3308
C -1.6529 -1.6150 1.3998
O 2.3051 0.6681 2.2880
H 0.0928 1.7267 -3.6133
H -0.8891 0.2253 -0.8215
H 1.0250 -1.4544 1.9393
H -0.5585 0.4583 -4.6824
H -0.0999 2.0320 0.9582

Rotational constants (GHz): 1.056, 0.416, 0.353